**Computed enthalpies of homolysis (isolated molecules, 298.15 K, some bonds left out, from a machine-learned potential, ±2 kJ/mol)**

O=[N+]([O-])OCCOc1ccccc1

| bond | radicals formed | enthalpy of homolysis (kJ/mol) |
| --- | --- | --- |
| N-O | O=[N+][O-] + [O]CCOc1ccccc1 | 170 |
| C-O | [CH2]CO[N+](=O)[O-] + [O]c1ccccc1 | 277 |
| C-O | [O][N+](=O)[O-] + [CH2]COc1ccccc1 | 344 |
| C-C | [CH2]O[N+](=O)[O-] + [CH2]Oc1ccccc1 | 364 |
| C-H | O=[N+]([O-])OC[CH]Oc1ccccc1 + [H] | 395 |
| C-O | [O]CCO[N+](=O)[O-] + [c]1ccccc1 | 428 |
| C-H | O=[N+]([O-])OCCOc1[c]cccc1 + [H] | 471 |
| C-H | O=[N+]([O-])OCCOc1c[c]ccc1 + [H] | 471 |
| C-H | O=[N+]([O-])OCCOc1cc[c]cc1 + [H] | 476 |

CC(=O)OC1CCN(C2CC2)C(=O)C1

| bond | radicals formed | enthalpy of homolysis (kJ/mol) |
| --- | --- | --- |
| C-O | CC([O])=O + O=C1C[CH]CCN1C1CC1 | 378 |
| C-H | CC(=O)OC1C[CH]N(C2CC2)C(=O)C1 + [H] | 385 |
| C-C | [CH3] + O=[C]OC1CCN(C2CC2)C(=O)C1 | 395 |
| C-H | CC(=O)OC1[CH]C(=O)N(C2CC2)CC1 + [H] | 399 |
| C-H | [CH2]C(=O)OC1CCN(C2CC2)C(=O)C1 + [H] | 413 |
| C-H | CC(=O)O[C]1CCN(C2CC2)C(=O)C1 + [H] | 417 |
| C-H | CC(=O)OC1[CH]CN(C2CC2)C(=O)C1 + [H] | 422 |
| C-O | C[C]=O + [O]C1CCN(C2CC2)C(=O)C1 | 424 |
| C-N | CC(=O)OC1CC[N]C(=O)C1 + [CH]1CC1 | 424 |
| C-H | CC(=O)OC1CCN([C]2CC2)C(=O)C1 + [H] | 427 |
| C-H | CC(=O)OC1CCN(C2[CH]C2)C(=O)C1 + [H] | 458 |

CN(C)c1cc(N(C)C)[nH]n1

| bond | radicals formed | enthalpy of homolysis (kJ/mol) |
| --- | --- | --- |
| C-N | C[N]c1cc(N(C)C)n[nH]1 + [CH3] | 267 |
| C-N | [CH3] + C[N]c1cc(N(C)C)[nH]n1 | 294 |
| N-H | CN(C)C1=CC(N(C)C)=N[N]1 + [H] | 336 |
| C-H | [CH2]N(C)c1cc(N(C)C)[nH]n1 + [H] | 381 |
| C-H | [CH2]N(C)c1cc(N(C)C)n[nH]1 + [H] | 382 |
| C-N | C[N]C + CN(C)c1c[c]n[nH]1 | 422 |
| C-N | CN(C)c1c[c][nH]n1 + C[N]C | 422 |
| C-H | CN(C)c1[c]c(N(C)C)[nH]n1 + [H] | 500 |

O=C(O)c1cccc(OP(=O)(O)O)c1

| bond | radicals formed | enthalpy of homolysis (kJ/mol) |
| --- | --- | --- |
| O-P | [O]c1cccc(C(=O)O)c1 + O=[P](O)O | 386 |
| C-O | O=C(O)c1c[c]ccc1 + [O]P(=O)(O)O | 445 |
| C-C | O=[C]O + O=P(O)(O)Oc1c[c]ccc1 | 446 |
| C-O | O=[C]c1cccc(OP(=O)(O)O)c1 + [OH] | 459 |
| O-H | [O]C(=O)c1cccc(OP(=O)(O)O)c1 + [H] | 459 |
| C-H | O=C(O)c1c[c]cc(OP(=O)(O)O)c1 + [H] | 474 |
| C-H | O=C(O)c1[c]ccc(OP(=O)(O)O)c1 + [H] | 480 |
| C-H | O=C(O)c1cc[c]c(OP(=O)(O)O)c1 + [H] | 481 |
| O-H | [O]P(=O)(O)Oc1cccc(C(=O)O)c1 + [H] | 483 |
| C-H | O=C(O)c1[c]c(OP(=O)(O)O)ccc1 + [H] | 484 |
| O-P | O=C(O)c1cccc(O[P](=O)O)c1 + [OH] | 517 |

Nc1nc2ccc(O)cc2[nH]1

| bond | radicals formed | enthalpy of homolysis (kJ/mol) |
| --- | --- | --- |
| O-H | Nc1nc2ccc([O])cc2[nH]1 + [H] | 341 |
| N-H | NC1=Nc2ccc(O)cc2[N]1 + [H] | 349 |
| N-H | [NH]c1nc2ccc(O)cc2[nH]1 + [H] | 355 |
| C-O | Nc1nc2cc[c]cc2[nH]1 + [OH] | 463 |
| C-N | [NH2] + Oc1ccc2n[c][nH]c2c1 | 466 |
| C-H | Nc1nc2c[c]c(O)cc2[nH]1 + [H] | 475 |
| C-H | Nc1nc2[c]cc(O)cc2[nH]1 + [H] | 479 |
| C-H | Nc1nc2ccc(O)[c]c2[nH]1 + [H] | 480 |

COC=CB(O)O

| bond | radicals formed | enthalpy of homolysis (kJ/mol) |
| --- | --- | --- |
| C-O | [CH3] + [O]C=CB(O)O | 257 |
| C-H | [CH2]OC=CB(O)O + [H] | 409 |
| C-O | C[O] + [CH]=CB(O)O | 426 |
| C-H | CO[C]=CB(O)O + [H] | 450 |
| C-H | COC=[C]B(O)O + [H] | 456 |
| O-H | COC=CB([O])O + [H] | 484 |
| C-B | [CH]=COC + O[B]O | 504 |
| B-O | COC=C[B]O + [OH] | 614 |

COCC1NC(=O)C1c1ccc(C(F)(F)F)cc1

| bond | radicals formed | enthalpy of homolysis (kJ/mol) |
| --- | --- | --- |
| C-O | [CH3] + [O]CC1NC(=O)C1c1ccc(C(F)(F)F)cc1 | 356 |
| C-O | C[O] + [CH2]C1NC(=O)C1c1ccc(C(F)(F)F)cc1 | 359 |
| C-H | COCC1NC(=O)[C]1c1ccc(C(F)(F)F)cc1 + [H] | 364 |
| C-C | [CH2]OC + O=C1N[CH]C1c1ccc(C(F)(F)F)cc1 | 365 |
| C-H | CO[CH]C1NC(=O)C1c1ccc(C(F)(F)F)cc1 + [H] | 397 |
| C-H | [CH2]OCC1NC(=O)C1c1ccc(C(F)(F)F)cc1 + [H] | 406 |
| C-H | COC[C]1NC(=O)C1c1ccc(C(F)(F)F)cc1 + [H] | 413 |
| C-C | COCC1[CH]C(=O)N1 + FC(F)(F)c1cc[c]cc1 | 439 |
| N-H | COCC1[N]C(=O)C1c1ccc(C(F)(F)F)cc1 + [H] | 455 |
| C-C | COCC1NC(=O)C1c1cc[c]cc1 + F[C](F)F | 464 |
| C-H | COCC1NC(=O)C1c1[c]cc(C(F)(F)F)cc1 + [H] | 474 |
| C-H | COCC1NC(=O)C1c1c[c]c(C(F)(F)F)cc1 + [H] | 476 |
| C-F | COCC1NC(=O)C1c1ccc([C](F)F)cc1 + [F] | 499 |